Computed conformers of Fc1ccc([C@@H]2C=CCC[C@H]2c2cccs2)cc1 (gas phase, atoms numbered as in the SMILES, hydrogens last, machine-learned potential, ±0.004 eV)

conformer,shape,energy above the lowest (eV)
1,C4-C5-C6-C7 -138°; C10-C11-C12-C13 -128°,0.000
2,C4-C5-C6-C7 44°; C10-C11-C12-C13 53°,0.024
3,C4-C5-C6-C7 -157°; C10-C11-C12-C13 102°,0.073